**Enthalpies of isomers, computed (isolated molecules, 298.15 K, machine-learned potential, ±0.3 kcal/mol)**

C7H9BrO2

isomer: enthalpy above the lowest of these (kcal/mol)
O=C[C@H]1C[C@H](Br)CCC1=O: 0.0
O=C[C@H]1C[C@@H](Br)CCC1=O: 1.4

C13H19F3N6O2

NC(=O)[C@H](N)N[C@@H]1CC[C@@H](COc2ncnnc2C(F)(F)F)CC1: 0.0
NC(=O)[C@H](N)N[C@@H]1CC[C@H](COc2ncnnc2C(F)(F)F)CC1: 4.0